Calculated isomers (gas phase, 298.15 K, machine-learned potential, ±1.1 kJ/mol)

C15H19FO3

isomer	ΔH relative to the lowest isomer listed (kJ/mol)
CO[C@H](C(=O)c1ccccc1)[C@@H]1[C@H](O)CCC[C@H]1F	0
CO[C@H](C(=O)c1ccccc1)[C@H]1[C@H](O)CCC[C@H]1F	10
CO[C@H](C(=O)c1ccccc1)[C@H]1[C@@H](O)CCC[C@@H]1F	10
CO[C@H](C(=O)c1ccccc1)[C@H]1[C@@H](F)CCC[C@H]1O	21

C12H22OS

isomer	ΔH relative to the lowest isomer listed (kJ/mol)
CO[C@H]1C[C@H]2C[C@H](C)C[C@H](SC)[C@H]2C1	0
CO[C@H]1C[C@H]2C[C@@H](C)C[C@@H](SC)[C@H]2C1	2
CO[C@H]1C[C@H]2C[C@@H](C)C[C@H](SC)[C@H]2C1	5
CO[C@H]1C[C@H]2C[C@H](C)C[C@H](SC)[C@@H]2C1	19